A relaxed molecule: calculated positions (Å); atoms in the order of the SMILES, hydrogens last

## C[S@](=O)CC(=O)OO[N+](=O)[O-]

atom,x (Å),y (Å),z (Å)
C1,-1.040,-1.608,0.793
S2,0.672,-1.760,0.279
O3,1.301,-2.749,1.175
C4,1.231,-0.137,0.938
C5,0.526,1.016,0.303
O6,-0.416,1.617,0.711
O7,1.121,1.252,-0.931
O8,0.480,2.312,-1.593
N9,-0.771,1.795,-2.223
O10,-1.027,0.647,-2.044
O11,-1.307,2.671,-2.815
H12,-1.527,-0.810,0.234
H13,-1.502,-2.563,0.561
H14,-1.074,-1.420,1.864
H15,2.300,-0.116,0.739
H16,1.034,-0.149,2.008

Bonds of each atom but hydrogen, with their lengths:
C1: S2 1.794, H12 1.089, H13 1.086, H14 1.088
S2: C1 1.794, O3 1.475, C4 1.839
O3: S2 1.475
C4: S2 1.839, C5 1.493, H15 1.088, H16 1.088
C5: C4 1.493, O6 1.190, O7 1.390
O6: C5 1.190
O7: C5 1.390, O8 1.405
O8: O7 1.405, N9 1.493
N9: O8 1.493, O10 1.190, O11 1.185
O10: N9 1.190
O11: N9 1.185

Angles: C1–S2–O3 107°, C1–S2–C4 96°, O3–S2–C4 104°, S2–C4–C5 113°, C4–C5–O6 128°, C4–C5–O7 108°, O6–C5–O7 124°, C5–O7–O8 111°, O7–O8–N9 109°, O8–N9–O10 117°, O8–N9–O11 109°, O10–N9–O11 134°